# Heats of reaction (calculated, gas phase, 298.15 K, machine-learned potential, ±4 kJ/mol)

reaction                                                                                                                   type                                             reaction enthalpy (kJ/mol)  ΔG (kJ/mol)
C#CCC(=N)OCc1ccc([N+](=O)[O-])cc1 + chlorine, ClCl ⇌ C#CCC(=N)OCc1ccc([N+](=O)[O-])c(Cl)c1 + hydrogen chloride, Cl         chlorination of the aromatic ring                -93                         -90
COCOc1cccc(-c2ccccc2)c1 + nitric acid, O[N+](=O)[O-] ⇌ COCOc1cccc(-c2ccc([N+](=O)[O-])cc2)c1 + water, O                    nitration of the aromatic ring with nitric acid  -130                        -123
CC(=O)c1nc(C(=O)O)cc(C(C)(C)C)n1 + nitric acid, O[N+](=O)[O-] ⇌ CC(=O)c1nc(C(=O)O)c([N+](=O)[O-])c(C(C)(C)C)n1 + water, O  nitration of the aromatic ring with nitric acid  -62                         -53